Conformers, computed (isolated molecules, atoms numbered as in the SMILES, hydrogens last, machine-learned potential, ±0.4 kJ/mol):

COC(C#N)(Cc1ccc(Cl)cc1)OC:

{"conformer": "1", "shape": "C1-O2-C3-C4 -56°; O2-C3-C6-C7 67°; C3-C6-C7-C8 97°; O2-C3-O14-C15 62°", "energy_above_the_lowest_kj_per_mol": 0.00}
{"conformer": "2", "shape": "C1-O2-C3-C4 -20°; O2-C3-C6-C7 -57°; C3-C6-C7-C8 -88°; O2-C3-O14-C15 61°", "energy_above_the_lowest_kj_per_mol": 1.80}
{"conformer": "3", "shape": "C1-O2-C3-C4 56°; O2-C3-C6-C7 -176°; C3-C6-C7-C8 93°; O2-C3-O14-C15 -53°", "energy_above_the_lowest_kj_per_mol": 2.21}
{"conformer": "4", "shape": "C1-O2-C3-C4 -52°; O2-C3-C6-C7 55°; C3-C6-C7-C8 80°; O2-C3-O14-C15 57°", "energy_above_the_lowest_kj_per_mol": 3.52}
{"conformer": "5", "shape": "C1-O2-C3-C4 20°; O2-C3-C6-C7 179°; C3-C6-C7-C8 -86°; O2-C3-O14-C15 60°", "energy_above_the_lowest_kj_per_mol": 6.78}

COC(C)(CC(F)F)OC:

{"conformer": "1", "shape": "C1-O2-C3-C4 -55°; O2-C3-C5-C6 61°; C3-C5-C6-F7 74°; O2-C3-O9-C10 58°", "energy_above_the_lowest_kj_per_mol": 0.00}
{"conformer": "2", "shape": "C1-O2-C3-C4 -58°; O2-C3-C5-C6 -176°; C3-C5-C6-F7 -166°; O2-C3-O9-C10 54°", "energy_above_the_lowest_kj_per_mol": 5.42}
{"conformer": "3", "shape": "C1-O2-C3-C4 -53°; O2-C3-C5-C6 80°; C3-C5-C6-F7 179°; O2-C3-O9-C10 59°", "energy_above_the_lowest_kj_per_mol": 8.66}
{"conformer": "4", "shape": "C1-O2-C3-C4 57°; O2-C3-C5-C6 19°; C3-C5-C6-F7 -171°; O2-C3-O9-C10 -59°", "energy_above_the_lowest_kj_per_mol": 9.72}
{"conformer": "5", "shape": "C1-O2-C3-C4 57°; O2-C3-C5-C6 -55°; C3-C5-C6-F7 -70°; O2-C3-O9-C10 173°", "energy_above_the_lowest_kj_per_mol": 12.49}